**Computed electron affinities of radicals (gas phase, 298.15 K, ±0.5 kcal/mol)**

radical: anion; electron affinity (kcal/mol)
[NH]CC1CCCC1[N+](=O)[O-]: [NH-]CC1CCCC1[N+](=O)[O-]; 30.7
[CH2]C(=O)c1ccc(N(C)C)nc1: [CH2-]C(=O)c1ccc(N(C)C)nc1; 46.8